Enthalpies of homolysis of C[Si](C)(C)C1NC(=O)C1[SiH3] (computed, isolated molecules, 298.15 K, ±0.5 kcal/mol):

bond: radicals formed | enthalpy of homolysis (kcal/mol)
C-Si: C[Si](C)(C)C1[CH]C(=O)N1 + [SiH3] | 85.6
C-Si: C[Si](C)C + O=C1N[CH]C1[SiH3] | 86.3
C-H: C[Si](C)(C)[C]1NC(=O)C1[SiH3] + hydrogen atom, [H] | 89.0
Si-H: C[Si](C)(C)C1NC(=O)C1[SiH2] + hydrogen atom, [H] | 92.3
C-Si: methyl radical, [CH3] + C[Si](C)C1NC(=O)C1[SiH3] | 92.8
C-H: C[Si](C)(C)C1NC(=O)[C]1[SiH3] + hydrogen atom, [H] | 95.1
C-H: [CH2][Si](C)(C)C1NC(=O)C1[SiH3] + hydrogen atom, [H] | 101.0
N-H: C[Si](C)(C)C1[N]C(=O)C1[SiH3] + hydrogen atom, [H] | 102.1